Computed geometry (isolated molecules, Å, at the energy minimum)

CC(C)(CCCO)[C@H](O)n1nnc(CO)c1C#N, C11H18N4O3:

36
C11H18N4O3
H 2.425 0.018 1.180
C 1.525 -0.028 0.561
H -4.742 -0.745 0.890
H 2.476 2.359 1.325
H 0.719 2.440 1.478
C -1.634 -1.013 -1.786
O -3.411 -2.109 1.717
H 2.579 -1.522 -0.607
H 2.568 2.330 -1.766
H -0.203 3.243 -0.848
C 1.565 -1.318 -0.262
N -1.446 1.441 0.783
N -1.027 0.866 -0.344
H 3.560 1.352 -0.678
C -3.804 -1.252 0.654
C 0.153 1.365 -1.066
O -0.111 2.631 -1.584
C -2.752 -0.240 0.361
C 1.451 1.288 -0.226
H 2.598 0.573 -1.937
C -1.823 -0.188 -0.652
H -3.217 -1.549 2.473
H 0.942 -1.250 -1.155
N -2.489 0.780 1.213
H 1.179 -3.423 -0.039
C 1.544 2.447 0.768
C 1.066 -2.504 0.540
H 0.682 -0.072 1.251
H -0.696 -3.001 1.281
H 1.640 -2.605 1.467
H -3.963 -1.888 -0.213
C 2.612 1.391 -1.216
H 1.570 3.412 0.259
H 0.247 0.706 -1.927
N -1.478 -1.682 -2.719
O -0.305 -2.253 0.825

Rotational constants (GHz): 0.595, 0.350, 0.307

CC(C)(CCCO)[C@]12CS[C@H]1O[C@@H](N[C@H](CN)c1cc[nH]c1O)C2, C17H29N3O3S:

53
C17H29N3O3S
C -3.027 1.475 1.481
H 1.235 0.078 -1.869
H -0.742 1.110 -1.259
H 3.903 -2.991 -4.277
H 1.489 1.634 0.570
H -3.728 1.143 0.715
H -2.552 2.390 1.130
H -4.025 -3.213 2.385
C -1.241 -0.040 0.530
H 3.583 2.253 -0.026
H -0.770 2.082 0.200
H -4.340 -1.121 1.126
C -0.971 0.985 2.797
O 4.682 1.355 -3.993
C 4.215 0.171 -3.570
H -2.094 -1.717 2.293
C 3.857 -2.033 -3.794
H 3.336 -0.087 -0.343
H 4.840 -0.851 -5.278
C -4.142 -1.077 2.196
C -4.590 -2.381 2.817
C -1.989 0.400 1.811
C 3.566 -0.244 -2.424
C 3.125 0.532 -1.222
S -0.531 -1.928 -0.840
O -5.979 -2.530 2.561
O 1.130 -0.343 0.757
H -0.419 1.820 2.363
H -2.590 -0.663 3.586
C -0.501 1.108 -0.197
H 2.489 2.798 -2.178
N 4.390 -0.906 -4.385
H -0.100 -1.701 1.577
C 3.847 1.860 -1.013
H -1.489 1.353 3.683
H 3.795 3.738 -1.854
H -4.768 -0.279 2.595
N 3.500 2.800 -2.085
H -2.410 -0.382 -1.351
C 3.340 -1.652 -2.589
H 4.923 1.686 -1.023
C -2.011 -0.909 -0.487
C -2.670 -0.811 2.506
N 1.671 0.793 -1.298
C -0.069 -1.026 0.726
C 1.007 0.864 -0.034
H -2.785 -1.524 -0.041
H -4.394 -2.366 3.894
H 2.851 -2.297 -1.878
H -6.270 -3.365 2.932
H -0.247 0.234 3.113
H -3.601 1.730 2.373
H 4.270 2.047 -3.409

Rotational constants (GHz): 0.523, 0.096, 0.087

CC(C)(CCCO)[C@]12Cc3nncnc3C[C@H]1CCS2, C15H23N3OS:

43
C15H23N3OS
C -1.673 1.204 -0.569
C 1.312 -0.682 1.191
H -1.572 2.003 2.095
H -2.631 -0.102 1.650
H -1.970 -1.301 0.556
H -0.652 -1.513 -0.955
C 0.486 0.029 0.062
C -0.626 1.685 1.660
H 4.116 -4.178 -2.002
N 2.922 -3.365 -0.516
C -1.702 -0.513 1.259
H 0.030 -0.320 -2.052
H -1.970 0.388 -1.232
C 2.727 -0.095 1.264
C 0.231 -0.898 -1.152
C 1.372 -1.821 -1.421
H -4.526 3.081 -1.133
C 1.927 -2.518 -0.336
C -2.923 1.996 -0.201
H -1.178 -0.968 2.100
H 0.820 -0.481 2.140
N 2.817 -2.855 -2.851
H 2.003 -2.662 1.780
H -2.655 2.881 0.379
H 3.149 -0.238 2.260
C 1.376 -2.207 1.014
N 1.816 -1.987 -2.655
S 1.575 1.377 -0.569
H -3.539 0.972 -2.679
C 2.643 1.371 0.884
H 3.378 -0.602 0.550
H -3.030 3.076 -2.064
H 3.606 1.791 0.602
H -0.140 2.556 1.221
C -3.682 2.464 -1.432
H -0.007 1.321 2.480
O -4.241 1.394 -2.182
C -0.875 0.603 0.606
H -3.603 1.397 0.408
H 0.373 -2.635 1.100
C 3.309 -3.489 -1.797
H 2.212 1.978 1.680
H -1.008 1.861 -1.139

Rotational constants (GHz): 0.521, 0.210, 0.183

CC(C)(CCCO)[C@]12Cc3nncnc3C[C@@H]1CCS2, C15H23N3OS:

43
C15H23N3OS
N -0.696 -3.910 0.846
H -1.581 -0.284 1.072
H 3.171 1.543 -1.480
C 3.067 0.575 -0.997
H 1.339 -2.865 -0.803
H -2.020 -1.476 -0.157
H -0.398 0.303 -3.040
H 4.040 0.089 -0.980
C -0.342 1.522 -0.656
C 0.154 -1.989 1.966
C 0.881 -0.676 1.925
H -1.085 -1.256 -2.590
C -1.055 -0.198 -2.332
O -0.851 4.135 0.641
C 0.730 -0.809 -0.638
H -1.677 2.402 -2.123
H -1.317 -3.994 4.021
H 3.279 0.710 1.154
H 1.908 1.605 0.524
H 2.326 -1.386 0.581
H -0.172 4.181 -1.248
C -1.763 -0.431 0.010
C 2.480 0.689 0.412
N -1.145 -4.358 2.019
C -0.595 0.024 -0.882
C 1.619 -0.546 0.606
C 0.424 -2.317 -0.571
N -0.301 -2.427 3.129
H -0.124 1.698 0.398
H -2.064 0.192 -2.462
C -0.933 -3.604 3.089
H -2.395 2.228 -0.530
H 0.547 1.811 -1.224
C -0.051 -2.749 0.797
S 1.939 -0.470 -1.990
H 0.175 0.141 2.086
C -1.100 3.914 -0.742
H 1.581 -0.650 2.762
H -1.683 4.055 1.109
H -2.647 0.150 -0.248
H -0.320 -2.636 -1.297
H -1.880 4.590 -1.102
C -1.467 2.473 -1.054

Rotational constants (GHz): 0.462, 0.229, 0.203

CC(C)(CCCO)Cc1ccc(Cl)cc1/N=C\C(=O)c1nnno1, C16H19ClN4O3:

43
C16H19ClN4O3
C 1.785 -1.374 0.331
C -0.232 3.654 -0.240
C 0.501 2.438 -0.782
C -1.509 -2.498 2.252
H 1.434 2.774 -1.240
C -0.636 -0.162 -3.430
H -1.281 -0.733 -0.907
C -2.141 -1.290 2.884
H 1.945 -0.732 -2.860
H -1.711 -0.146 -3.244
C 0.693 -0.199 2.584
O -1.449 3.317 0.409
C 0.539 -0.759 0.211
H 2.241 0.509 -1.639
C 0.140 0.257 -2.179
N -1.035 -3.946 0.723
H 0.422 4.197 0.448
H -1.365 1.593 -1.432
O -1.786 -2.755 0.985
H -0.385 2.265 -2.712
C -0.338 1.667 -1.796
H -0.360 -1.170 -3.744
N -0.710 -3.354 2.802
H 0.788 1.803 0.059
C 2.499 -1.390 1.525
H -0.491 4.332 -1.055
C -0.209 -0.796 -1.097
C 1.948 -0.787 2.645
H 1.843 0.974 -3.292
O -2.621 -1.349 3.986
N -1.271 0.440 1.342
C -0.005 -0.203 1.377
H 2.207 -1.862 -0.537
H 0.267 0.272 3.459
H -1.360 2.425 0.764
Cl 2.812 -0.782 4.138
H 3.465 -1.867 1.588
C -2.213 -0.029 2.058
N -0.443 -4.240 1.778
H -0.427 0.520 -4.254
H -3.148 0.517 2.133
H -0.032 -1.781 -1.538
C 1.630 0.251 -2.504

Rotational constants (GHz): 0.275, 0.177, 0.166

CC(C)(CCCO)c1nocc1O, C9H15NO3:

28
C9H15NO3
H 2.446 0.397 -0.633
C -0.622 -2.953 0.547
H -0.617 2.133 -2.017
H -0.498 0.621 2.519
C 0.540 0.788 2.231
C 0.756 0.448 0.749
H 2.875 0.109 1.041
H -0.838 0.059 -3.252
C -0.139 1.244 -1.596
C 2.221 0.687 0.391
C -0.880 -1.634 0.703
H -1.185 1.268 0.284
H -0.348 -0.900 -1.861
H 1.179 0.169 2.859
H 0.142 2.394 0.179
H 2.451 1.746 0.515
H -2.357 -0.645 0.088
C -0.842 0.020 -2.161
C 0.403 -1.008 0.583
C -0.160 1.374 -0.073
N 1.331 -1.905 0.363
H -2.704 0.626 -2.042
O 0.692 -3.145 0.345
H 0.886 1.247 -1.972
O -2.191 -0.106 -1.692
H 0.787 1.835 2.411
O -2.084 -1.041 0.932
H -1.246 -3.828 0.558

Rotational constants (GHz): 0.907, 0.813, 0.606